Computed positions (Å), a relaxed molecule. Atoms in no particular order

atom x y z
C1 2.261 0.864 -0.099
C2 0.582 -0.514 -1.555
C3 -1.575 -0.096 0.479
N4 1.853 -0.715 1.952
H5 2.410 1.883 0.260
C6 -1.559 -1.446 2.775
C7 -0.891 -0.254 -1.897
H8 -1.905 -0.816 3.591
H9 -0.539 -1.761 2.993
C10 -1.371 0.658 -0.759
C11 1.090 0.847 -1.080
C12 -1.581 -0.713 1.515
H13 0.641 -1.238 -0.741
H14 -2.240 1.264 -1.005
H15 -2.196 -2.327 2.725
H16 -0.970 0.284 -2.844
H17 1.385 1.451 -1.944
O18 -0.134 2.617 0.042
H19 1.148 -0.902 -2.400
H20 3.177 0.541 -0.590
C21 -0.146 1.546 -0.507
C22 2.036 -0.007 1.057
H23 -1.475 -1.167 -1.969

SMILES: CC#C[C@@H]1CC[C@H](CC#N)C1=O